## Vibrations (calculated, gas phase, harmonic)

### C/C(Cl)=C\Oc1ccccc1, C9H9ClO

Frequencies (harmonic, cm-1): 37, 46, 84, 174, 199, 263, 287, 298, 376, 418, 433, 505, 538, 583, 624, 703, 753, 769, 837, 845, 880, 911, 981, 999, 1000, 1018, 1044, 1068, 1099, 1126, 1167, 1176, 1190, 1276, 1325, 1353, 1359, 1422, 1487, 1491, 1493, 1530, 1640, 1650, 1727, 3046, 3114, 3149, 3187, 3191, 3195, 3205, 3211, 3216
Zero-point energy: 410.9 kJ/mol
Entropy at 298.15 K (vibrations below 60 cm^-1 counted as 60): 424.3 J/(mol K)
Rotational constants (GHz): 2.745, 0.409, 0.374

### Cc1c(NC(=O)CC(F)F)c(C(N)=O)c2c(c1[N+](=O)[O-])CCN2, C13H14F2N4O4

Frequencies (harmonic, cm-1): 20, 34, 47, 55, 60, 74, 82, 101, 131, 151, 163, 171, 191, 214, 226, 241, 263, 287, 302, 322, 352, 364, 378, 386, 410, 450, 456, 471, 486, 534, 551, 565, 587, 633, 634, 652, 667, 681, 719, 734, 748, 794, 799, 831, 833, 892, 907, 912, 926, 970, 1010, 1027, 1052, 1060, 1063, 1079, 1091, 1111, 1120, 1136, 1150, 1206, 1216, 1237, 1257, 1270, 1280, 1319, 1350, 1351, 1367, 1388, 1401, 1408, 1424, 1435, 1438, 1460, 1469, 1480, 1489, 1496, 1511, 1530, 1553, 1590, 1628, 1643, 1668, 1730, 1761, 3027, 3046, 3056, 3076, 3123, 3128, 3134, 3142, 3143, 3144, 3520, 3566, 3570, 3705
Zero-point energy: 736.3 kJ/mol
Entropy at 298.15 K (vibrations below 60 cm^-1 counted as 60): 635.4 J/(mol K)
Rotational constants (GHz): 0.395, 0.166, 0.123

### CC(C)=CCc1ccccc1, C11H14

Frequencies (harmonic, cm-1): 19, 26, 76, 133, 182, 210, 248, 309, 332, 408, 411, 446, 458, 545, 591, 628, 710, 753, 785, 808, 859, 878, 919, 947, 967, 987, 1004, 1014, 1018, 1046, 1051, 1099, 1103, 1135, 1171, 1188, 1198, 1224, 1261, 1306, 1339, 1365, 1384, 1418, 1425, 1479, 1480, 1488, 1498, 1499, 1505, 1532, 1632, 1653, 1730, 3023, 3028, 3041, 3080, 3082, 3087, 3124, 3135, 3142, 3170, 3172, 3185, 3194, 3206
Zero-point energy: 571.5 kJ/mol
Entropy at 298.15 K (vibrations below 60 cm^-1 counted as 60): 433.2 J/(mol K)
Rotational constants (GHz): 2.666, 0.529, 0.496

### O=C(Cc1ccc(F)cc1)O/N=C\O, C9H8FNO3

Frequencies (harmonic, cm-1): 18, 35, 65, 79, 119, 149, 184, 247, 328, 378, 422, 425, 452, 501, 518, 520, 545, 644, 646, 664, 710, 749, 808, 831, 848, 870, 911, 943, 953, 967, 980, 993, 1036, 1111, 1148, 1168, 1179, 1222, 1266, 1277, 1317, 1323, 1330, 1354, 1397, 1452, 1479, 1552, 1645, 1659, 1713, 1829, 3092, 3161, 3184, 3196, 3216, 3217, 3245, 3739
Zero-point energy: 424.7 kJ/mol
Entropy at 298.15 K (vibrations below 60 cm^-1 counted as 60): 467.4 J/(mol K)
Rotational constants (GHz): 1.151, 0.383, 0.325